**Computed tautomeric equilibria (gas phase, 298.15 K, ±0.5 kcal/mol)**

| tautomer A | tautomer B | ΔH (A to B) (kcal/mol) | ΔG (A to B) (kcal/mol) |
| --- | --- | --- | --- |
| NC(=O)CNS(=O)(=O)C[N+](=O)[O-] | NC(=O)CNS(=O)(=O)C=[N+]([O-])O | 13.4 | 12.6 |
| NC(=O)CNS(=O)(=O)C[N+](=O)[O-] | N=C(O)CNS(=O)(=O)C=[N+]([O-])O | 25.1 | 25.1 |
| NC(=O)CNS(=O)(=O)C[N+](=O)[O-] | NC(O)=CNS(=O)(=O)C=[N+]([O-])O | 31.8 | 31.6 |
| NC(=O)CNS(=O)(=O)C[N+](=O)[O-] | NC(O)=CNS(=O)(=O)C[N+](=O)[O-] | 25.6 | 24.6 |
| CC(=O)NC=CCN(C)C | C=C(O)N=CCCN(C)C | 25.8 | 27.3 |
| CC(=O)NC=CCN(C)C | CC(=O)N=CCCN(C)C | 9.6 | 9.4 |
| CC(=O)NC=CCN(C)C | CC(O)=NC=CCN(C)C | 11.8 | 13.1 |
| CC(=O)NC=CCN(C)C | C=C(O)NC=CCN(C)C | 27.7 | 27.2 |
| CCCN=CC[N+](=O)[O-] | CCCNC=C=[N+]([O-])O | 38.9 | 38.4 |
| CCCN=CC[N+](=O)[O-] | CCCNC=C[N+](=O)[O-] | -5.6 | -5.0 |
| CCCN=CC[N+](=O)[O-] | CCCN=CC=[N+]([O-])O | 3.9 | 4.9 |
| O=[N+]([O-])CCc1cccc(Br)c1 | [O-][N+](O)=CCc1cccc(Br)c1 | 11.7 | 11.4 |